Relaxed molecules, calculated positions (Å). Atoms in the order of the SMILES, hydrogens last

C[C@@H]1CC[C@@H]1[C@H]1CO1

Positions:
C1 -1.700 -1.072 0.145
C2 -0.701 -0.586 -0.889
C3 0.433 -1.605 -1.160
C4 1.318 -0.837 -0.154
C5 0.383 0.381 -0.330
C6 0.073 1.210 0.870
C7 0.678 2.527 1.069
O8 -0.680 2.408 0.635
H9 -1.198 -1.485 1.021
H10 -2.350 -0.263 0.479
H11 -2.325 -1.859 -0.276
H12 -1.228 -0.217 -1.768
H13 0.819 -1.521 -2.174
H14 0.215 -2.651 -0.947
H15 1.239 -1.253 0.851
H16 2.370 -0.703 -0.394
H17 0.742 1.030 -1.129
H18 -0.246 0.671 1.757
H19 0.801 2.916 2.072
H20 1.362 2.908 0.322

Angles: C1–C2–C3 113°, C1–C2–C5 114°, C3–C2–C5 88°, C2–C3–C4 89°, C3–C4–C5 88°, C2–C5–C4 88°, C2–C5–C6 119°, C4–C5–C6 118°, C5–C6–C7 122°, C5–C6–O8 116°, C7–C6–O8 59°, C6–C7–O8 59°, C6–O8–C7 61°

CC(=O)C#CC[Si](C)(C)C

Positions:
C1 -0.926 -4.129 0.625
C2 -0.410 -3.063 1.554
O3 -0.553 -3.116 2.757
C4 0.272 -1.953 0.916
C5 0.856 -1.054 0.354
C6 1.479 0.087 -0.287
Si7 0.258 1.535 -0.419
C8 1.153 2.943 -1.254
C9 -0.278 2.012 1.298
C10 -1.199 0.981 -1.440
H11 -1.657 -3.692 -0.056
H12 -1.382 -4.927 1.202
H13 -0.109 -4.517 0.018
H14 1.828 -0.180 -1.287
H15 2.347 0.412 0.291
H16 2.024 3.255 -0.677
H17 0.497 3.808 -1.359
H18 1.493 2.662 -2.252
H19 -0.989 2.840 1.266
H20 0.572 2.325 1.906
H21 -0.759 1.173 1.802
H22 -1.700 0.134 -0.970
H23 -0.888 0.677 -2.440
H24 -1.928 1.786 -1.546

Double bond: C2=O3
Triple bond: C4#C5

Angles: C1–C2–O3 123°, C1–C2–C4 116°, O3–C2–C4 122°, C2–C4–C5 178°, C4–C5–C6 176°, C5–C6–Si7 111°, C6–Si7–C8 107°, C6–Si7–C9 108°, C6–Si7–C10 108°, C8–Si7–C9 111°, C8–Si7–C10 111°, C9–Si7–C10 111°

C[Si](C)(C)CC(=O)c1ccccc1

Positions:
C1 0.917 1.031 -2.850
Si2 0.128 1.557 -1.248
C3 -0.002 3.416 -1.149
C4 -1.567 0.794 -1.084
C5 1.252 0.995 0.176
C6 1.416 -0.493 0.202
O7 2.249 -1.036 -0.504
C8 0.512 -1.326 1.060
C9 0.691 -2.712 1.042
C10 -0.121 -3.536 1.806
C11 -1.128 -2.985 2.595
C12 -1.316 -1.608 2.617
C13 -0.496 -0.782 1.857
H14 1.102 -0.043 -2.856
H15 1.877 1.529 -2.995
H16 0.277 1.276 -3.698
H17 -0.431 3.736 -0.199
H18 -0.639 3.800 -1.948
H19 0.976 3.886 -1.251
H20 -1.523 -0.296 -1.089
H21 -2.065 1.102 -0.164
H22 -2.195 1.105 -1.921
H23 2.232 1.430 -0.022
H24 0.875 1.395 1.117
H25 1.474 -3.117 0.417
H26 0.027 -4.606 1.789
H27 -1.765 -3.626 3.188
H28 -2.098 -1.177 3.226
H29 -0.657 0.286 1.884

Double bond: C6=O7
Aromatic bonds: C8:C9, C8:C13, C9:C10, C10:C11, C11:C12, C12:C13

Angles: C1–Si2–C3 111°, C1–Si2–C4 110°, C1–Si2–C5 108°, C3–Si2–C4 110°, C3–Si2–C5 107°, C4–Si2–C5 111°, Si2–C5–C6 112°, C5–C6–O7 120°, C5–C6–C8 120°, O7–C6–C8 120°, C6–C8–C9 118°, C6–C8–C13 123°, C9–C8–C13 119°, C8–C9–C10 120°, C9–C10–C11 120°, C10–C11–C12 120°, C11–C12–C13 120°, C8–C13–C12 120°

COc1ncccc1C1CCC1

Positions:
C1 -2.593 -1.909 0.805
O2 -1.364 -1.358 0.342
C3 -0.947 -0.234 0.959
N4 -1.677 0.273 1.931
C5 -1.221 1.389 2.528
C6 -0.041 2.007 2.173
C7 0.711 1.447 1.134
C8 0.271 0.307 0.493
C9 1.006 -0.356 -0.624
C10 2.204 0.351 -1.294
C11 1.755 -0.270 -2.635
C12 0.348 -0.448 -2.025
H13 -3.405 -1.194 0.689
H14 -2.521 -2.188 1.854
H15 -2.765 -2.785 0.189
H16 -1.841 1.783 3.321
H17 0.286 2.898 2.684
H18 1.643 1.904 0.831
H19 1.299 -1.364 -0.320
H20 2.056 1.432 -1.310
H21 3.204 0.132 -0.924
H22 1.850 0.340 -3.530
H23 2.235 -1.232 -2.805
H24 -0.210 -1.350 -2.256
H25 -0.279 0.424 -2.211

Aromatic bonds: C3:N4, C3:C8, N4:C5, C5:C6, C6:C7, C7:C8

Angles: C1–O2–C3 116°, O2–C3–N4 119°, O2–C3–C8 116°, N4–C3–C8 125°, C3–N4–C5 117°, N4–C5–C6 123°, C5–C6–C7 118°, C6–C7–C8 120°, C3–C8–C7 116°, C3–C8–C9 120°, C7–C8–C9 124°, C8–C9–C10 120°, C8–C9–C12 120°, C10–C9–C12 88°, C9–C10–C11 88°, C10–C11–C12 88°, C9–C12–C11 88°

C#CC[C@@H]1CCC=C1C

Positions:
C1 -2.184 -1.418 -1.563
C2 -1.435 -1.541 -0.627
C3 -0.508 -1.656 0.498
C4 0.182 -0.329 0.844
C5 -0.787 0.784 1.273
C6 -0.156 2.095 0.774
C7 0.752 1.622 -0.329
C8 0.940 0.301 -0.304
C9 1.812 -0.505 -1.207
H10 -2.848 -1.315 -2.385
H11 -1.050 -2.019 1.373
H12 0.243 -2.410 0.259
H13 0.892 -0.551 1.650
H14 -0.977 0.782 2.346
H15 -1.738 0.629 0.763
H16 -0.903 2.810 0.432
H17 0.422 2.590 1.559
H18 1.233 2.292 -1.031
H19 2.548 -1.074 -0.634
H20 2.345 0.133 -1.909
H21 1.221 -1.223 -1.778

Double bond: C7=C8
Triple bond: C1#C2

Angles: C1–C2–C3 178°, C2–C3–C4 113°, C3–C4–C5 114°, C3–C4–C8 114°, C5–C4–C8 103°, C4–C5–C6 106°, C5–C6–C7 103°, C6–C7–C8 112°, C4–C8–C7 111°, C4–C8–C9 122°, C7–C8–C9 127°

CC[C@@H]1C[C@H]1C1CC1

Positions:
C1 -1.929 1.651 0.680
C2 -1.913 0.712 -0.518
C3 -0.534 0.180 -0.801
C4 -0.365 -1.133 -1.514
C5 -0.060 -1.025 -0.042
C6 1.339 -1.170 0.456
C7 2.448 -0.279 -0.023
C8 1.926 -0.142 1.382
H9 -1.573 1.139 1.575
H10 -2.932 2.027 0.881
H11 -1.280 2.510 0.509
H12 -2.298 1.230 -1.401
H13 -2.583 -0.131 -0.336
H14 0.207 0.939 -1.024
H15 -1.259 -1.658 -1.819
H16 0.481 -1.239 -2.177
H17 -0.808 -1.450 0.618
H18 1.633 -2.194 0.649
H19 3.420 -0.725 -0.160
H20 2.213 0.508 -0.723
H21 1.313 0.722 1.596
H22 2.554 -0.474 2.196

Angles: C1–C2–C3 112°, C2–C3–C4 120°, C2–C3–C5 119°, C4–C3–C5 60°, C3–C4–C5 60°, C3–C5–C4 60°, C3–C5–C6 123°, C4–C5–C6 121°, C5–C6–C7 122°, C5–C6–C8 120°, C7–C6–C8 60°, C6–C7–C8 60°, C6–C8–C7 60°